# Geometry and vibrations (computed, isolated molecules, Å, at the energy minimum)

## CN(C)CC(=O)C(=O)Cc1ccncc1, C11H14N2O2

29
CN(C)CC(=O)C(=O)Cc1ccncc1
C 0.399 -1.726 0.766
N 0.375 -1.589 -0.682
C 1.283 -2.535 -1.308
C -0.977 -1.731 -1.196
C -1.686 -0.426 -0.942
O -2.654 -0.281 -0.231
C -1.092 0.793 -1.663
O -0.701 0.682 -2.801
C -1.097 2.090 -0.887
C -0.250 1.946 0.351
C -0.812 1.840 1.618
C 0.024 1.664 2.715
N 1.354 1.581 2.631
C 1.885 1.681 1.408
C 1.136 1.858 0.253
H 1.405 -1.528 1.132
H -0.274 -1.003 1.224
H 0.097 -2.734 1.088
H 0.999 -3.579 -1.111
H 2.288 -2.376 -0.920
H 1.297 -2.371 -2.383
H -0.929 -1.880 -2.275
H -1.542 -2.552 -0.737
H -2.125 2.318 -0.608
H -0.714 2.869 -1.544
H -1.884 1.881 1.751
H -0.394 1.581 3.710
H 2.964 1.613 1.352
H 1.626 1.915 -0.710

Harmonic vibrations (cm^-1): 33, 42, 48, 66, 71, 84, 137, 183, 230, 251, 269, 304, 341, 359, 383, 397, 404, 449, 479, 536, 561, 590, 677, 703, 735, 764, 823, 854, 883, 887, 938, 980, 990, 1004, 1009, 1064, 1072, 1080, 1094, 1109, 1124, 1161, 1191, 1203, 1231, 1243, 1268, 1298, 1303, 1308, 1323, 1371, 1383, 1446, 1447, 1465, 1466, 1484, 1491, 1505, 1506, 1518, 1531, 1611, 1645, 1764, 1771, 2953, 2957, 2991, 3070, 3082, 3084, 3097, 3128, 3130, 3134, 3170, 3174, 3192, 3197
Zero-point energy: 6.466 eV
Entropy at 298.15 K (vibrations below 60 cm^-1 counted as 60): 513.1 J/(mol K)
Rotational constants (GHz): 0.818, 0.518, 0.430

## C=CC/C=C/CO[C@@H](C=C)c1ccc(C#N)cc1, C16H17NO

35
C=CC/C=C/CO[C@@H](C=C)c1ccc(C#N)cc1
C 1.294 -4.354 0.696
C 0.358 -3.701 0.011
C -1.040 -3.452 0.502
C -1.276 -1.985 0.709
C -2.086 -1.231 -0.033
C -2.255 0.240 0.176
O -1.892 1.000 -0.974
C -0.536 0.858 -1.344
C -0.308 1.595 -2.630
C -1.238 2.284 -3.285
C 0.397 1.376 -0.265
C 1.417 0.577 0.241
C 2.274 1.061 1.222
C 2.099 2.355 1.709
C 2.975 2.861 2.727
N 3.680 3.270 3.549
C 1.071 3.163 1.211
C 0.230 2.672 0.226
H 1.085 -4.773 1.671
H 2.289 -4.494 0.297
H 0.598 -3.290 -0.965
H -1.763 -3.833 -0.223
H -1.191 -3.993 1.438
H -0.702 -1.514 1.504
H -2.649 -1.676 -0.849
H -3.300 0.492 0.349
H -1.674 0.561 1.046
H -0.301 -0.202 -1.501
H 0.706 1.540 -3.009
H -2.250 2.344 -2.915
H -0.997 2.792 -4.207
H 1.537 -0.435 -0.125
H 3.069 0.443 1.616
H 0.947 4.164 1.596
H -0.566 3.287 -0.171

Harmonic vibrations (cm^-1): 14, 24, 39, 47, 66, 79, 94, 120, 131, 151, 181, 194, 226, 246, 293, 317, 359, 384, 395, 407, 467, 472, 515, 529, 551, 574, 597, 635, 653, 663, 750, 771, 832, 852, 859, 867, 891, 940, 946, 948, 952, 972, 980, 994, 1002, 1013, 1020, 1024, 1040, 1072, 1085, 1112, 1124, 1153, 1172, 1194, 1216, 1228, 1240, 1282, 1289, 1304, 1318, 1321, 1326, 1326, 1350, 1358, 1380, 1406, 1443, 1448, 1456, 1484, 1502, 1543, 1615, 1657, 1689, 1693, 1720, 2280, 2994, 3021, 3036, 3084, 3099, 3131, 3140, 3144, 3149, 3156, 3168, 3177, 3191, 3206, 3209, 3238, 3257
Zero-point energy: 7.827 eV
Entropy at 298.15 K (vibrations below 60 cm^-1 counted as 60): 578.1 J/(mol K)
Rotational constants (GHz): 0.436, 0.282, 0.198